# Enthalpies of homolysis, calculated (isolated molecules, 298.15 K, ±0.6 kcal/mol)

## C#CC(NC(=O)c1ccccc1)C(=O)OC

bond	radicals formed	enthalpy of homolysis (kcal/mol)
C-H	[C]#CC(NC(=O)c1ccccc1)C(=O)OC + [H]	133.8
C-H	C#CC(NC(=O)c1c[c]ccc1)C(=O)OC + [H]	112.9
C-H	C#CC(NC(=O)c1cc[c]cc1)C(=O)OC + [H]	112.9
C-H	C#CC(NC(=O)c1[c]cccc1)C(=O)OC + [H]	111.3
N-H	C#CC([N]C(=O)c1ccccc1)C(=O)OC + [H]	108.8
C-C	[C]#C + COC(=O)[CH]NC(=O)c1ccccc1	103.6
C-C	C#CC(N[C]=O)C(=O)OC + [c]1ccccc1	102.4
C-O	C#CC([C]=O)NC(=O)c1ccccc1 + C[O]	101.0
C-H	C#CC(NC(=O)c1ccccc1)C(=O)O[CH2] + [H]	100.1
C-N	C#CC([NH])C(=O)OC + O=[C]c1ccccc1	97.8
C-O	C#CC(NC(=O)c1ccccc1)C([O])=O + [CH3]	89.7
C-N	C#C[CH]C(=O)OC + [NH]C(=O)c1ccccc1	77.9
C-H	C#C[C](NC(=O)c1ccccc1)C(=O)OC + [H]	77.5
C-C	C#C[CH]NC(=O)c1ccccc1 + CO[C]=O	73.0

## C#CC(NC(=O)c1ccccc1)C(C)(C)C

bond	radicals formed	enthalpy of homolysis (kcal/mol)
C-H	[C]#CC(NC(=O)c1ccccc1)C(C)(C)C + [H]	133.0
C-C	[C]#C + CC(C)(C)[CH]NC(=O)c1ccccc1	117.8
C-H	C#CC(NC(=O)c1cc[c]cc1)C(C)(C)C + [H]	112.9
C-H	C#CC(NC(=O)c1c[c]ccc1)C(C)(C)C + [H]	112.8
C-H	C#CC(NC(=O)c1[c]cccc1)C(C)(C)C + [H]	110.7
N-H	C#CC([N]C(=O)c1ccccc1)C(C)(C)C + [H]	106.9
C-H	C#CC(NC(=O)c1ccccc1)C([CH2])(C)C + [H]	102.5
C-C	C#CC(N[C]=O)C(C)(C)C + [c]1ccccc1	101.5
C-N	C#CC([NH])C(C)(C)C + O=[C]c1ccccc1	96.7
C-C	C#CC(NC(=O)c1ccccc1)[C](C)C + [CH3]	89.1
C-H	C#C[C](NC(=O)c1ccccc1)C(C)(C)C + [H]	88.1
C-N	C#C[CH]C(C)(C)C + [NH]C(=O)c1ccccc1	83.2
C-C	C#C[CH]NC(=O)c1ccccc1 + C[C](C)C	70.9

## C#CC(NC(=O)c1ccccc1)C(C)=O

bond	radicals formed	enthalpy of homolysis (kcal/mol)
C-H	[C]#CC(NC(=O)c1ccccc1)C(C)=O + [H]	133.1
C-H	C#CC(NC(=O)c1cc[c]cc1)C(C)=O + [H]	112.9
C-H	C#CC(NC(=O)c1c[c]ccc1)C(C)=O + [H]	112.8
C-H	C#CC(NC(=O)c1[c]cccc1)C(C)=O + [H]	111.3
N-H	C#CC([N]C(=O)c1ccccc1)C(C)=O + [H]	107.9
C-C	C#CC(N[C]=O)C(C)=O + [c]1ccccc1	102.2
C-C	[C]#C + CC(=O)[CH]NC(=O)c1ccccc1	102.1
C-N	C#CC([NH])C(C)=O + O=[C]c1ccccc1	97.5
C-H	C#CC(NC(=O)c1ccccc1)C([CH2])=O + [H]	97.2
C-C	C#CC([C]=O)NC(=O)c1ccccc1 + [CH3]	87.6
C-N	C#C[CH]C(C)=O + [NH]C(=O)c1ccccc1	77.0
C-H	C#C[C](NC(=O)c1ccccc1)C(C)=O + [H]	74.5
C-C	C#C[CH]NC(=O)c1ccccc1 + C[C]=O	65.3

## C#CC(NC(=O)c1ccccc1)C(C)C

bond	radicals formed	enthalpy of homolysis (kcal/mol)
C-H	[C]#CC(NC(=O)c1ccccc1)C(C)C + [H]	133.1
C-C	[C]#C + CC(C)[CH]NC(=O)c1ccccc1	117.5
C-H	C#CC(NC(=O)c1cc[c]cc1)C(C)C + [H]	112.9
C-H	C#CC(NC(=O)c1c[c]ccc1)C(C)C + [H]	112.8
C-H	C#CC(NC(=O)c1[c]cccc1)C(C)C + [H]	110.8
N-H	C#CC([N]C(=O)c1ccccc1)C(C)C + [H]	107.5
C-H	C#CC(NC(=O)c1ccccc1)C([CH2])C + [H]	102.2
C-C	C#CC(N[C]=O)C(C)C + [c]1ccccc1	101.4
C-H	C#CC(NC(=O)c1ccccc1)[C](C)C + [H]	98.7
C-N	C#CC([NH])C(C)C + O=[C]c1ccccc1	96.8
C-C	C#CC([CH]C)NC(=O)c1ccccc1 + [CH3]	90.6
C-H	C#C[C](NC(=O)c1ccccc1)C(C)C + [H]	85.0
C-N	C#C[CH]C(C)C + [NH]C(=O)c1ccccc1	83.1
C-C	C#C[CH]NC(=O)c1ccccc1 + C[CH]C	72.0